Deprotonation enthalpies of OCCc1ncns1 (calculated, isolated molecules, 298.15 K, ±1.9 kJ/mol)

| ion formed | atom | deprotonation enthalpy (kJ/mol) |
| --- | --- | --- |
| [O-]CCc1ncns1 | O | 1487.7 |